## Conformers of COC(=O)O[C@H]1NC[C@H](C=O)[C@@H]2CC[C@H](C)[C@H]21, computed (gas phase, atoms numbered as in the SMILES, hydrogens last, from a machine-learned potential, ±0.4 kJ/mol)

conformer: shape | energy above the lowest (kJ/mol)
- 1: C1-O2-C3-O4 0°; O2-C3-O5-C6 179°; C3-O5-C6-N7 136°; C8-C9-C10-O11 155°; O5 on C6 axial; C10 on C9 axial; C13 on C12 equatorial; C15 on C17 equatorial | 0.00
- 2: C1-O2-C3-O4 -2°; O2-C3-O5-C6 0°; C3-O5-C6-N7 73°; C8-C9-C10-O11 -127°; O5 on C6 axial; C10 on C9 axial; C13 on C12 equatorial; C15 on C17 equatorial | 7.28
- 3: C1-O2-C3-O4 0°; O2-C3-O5-C6 179°; C3-O5-C6-N7 133°; C8-C9-C10-O11 -104°; O5 on C6 axial; C10 on C9 axial; C13 on C12 equatorial; C15 on C17 equatorial | 13.61
- 4: C1-O2-C3-O4 -1°; O2-C3-O5-C6 -5°; C3-O5-C6-N7 144°; C8-C9-C10-O11 157°; O5 on C6 axial; C10 on C9 axial; C13 on C12 equatorial; C15 on C17 equatorial | 14.33
- 5: C1-O2-C3-O4 0°; O2-C3-O5-C6 -170°; C3-O5-C6-N7 83°; C8-C9-C10-O11 145°; O5 on C6 axial; C10 on C9 axial; C13 on C12 equatorial; C15 on C17 equatorial | 17.57